One bond to hydrogen stretched or pressed: computed positions (Å) and forces (kcal/mol/Å, ±0.2); atoms in the order of the SMILES, hydrogens last

molecule	bond	relaxed length (Å)	length (Å)	force on H, away from its neighbour (kcal/mol/Å)	energy above the relaxed shape (kcal/mol)
COc1ccc(CC(=O)/C=C\OC(F)(F)F)cc1	C11–H27	1.081	1.190	-65.1	3.9

# COc1ccc(CC(=O)/C=C\OC(F)(F)F)cc1

29
positions, forces
C 0.772 3.791 -2.159 0.4 -0.1 -0.1
O 1.630 2.683 -1.975 -0.3 0.0 0.3
C 1.302 1.809 -0.987 0.6 0.0 -0.4
C 2.177 0.734 -0.813 -0.2 0.4 -0.2
C 1.928 -0.211 0.166 0.3 0.0 0.0
C 0.803 -0.114 0.991 0.0 -0.4 0.5
C 0.552 -1.143 2.070 -0.4 -0.2 -0.1
C 0.746 -2.548 1.544 0.5 0.5 0.5
O 1.711 -3.211 1.875 -0.8 0.2 -0.5
C -0.197 -3.133 0.560 -0.3 -1.8 -1.1
C -1.384 -2.687 0.151 -34.7 -28.7 -41.1
O -1.961 -1.544 0.656 -0.5 -2.4 -1.7
C -2.996 -1.045 -0.060 -0.9 -0.1 -0.2
F -4.001 -1.916 -0.157 0.3 0.7 0.3
F -3.428 0.032 0.562 0.3 -0.4 -0.1
F -2.636 -0.718 -1.296 0.0 0.1 0.0
C -0.057 0.959 0.805 -0.2 0.3 0.1
C 0.181 1.925 -0.172 0.0 -0.2 0.0
H 1.196 4.365 -2.975 0.0 0.1 0.0
H -0.237 3.471 -2.425 -0.2 -0.2 0.0
H 0.731 4.411 -1.261 -0.1 0.0 0.0
H 3.044 0.663 -1.454 0.0 0.0 0.0
H 2.619 -1.035 0.294 -0.2 0.0 0.1
H -0.459 -1.025 2.459 0.2 0.1 0.0
H 1.258 -1.024 2.891 0.2 -0.1 0.0
H 0.132 -4.071 0.137 0.0 0.2 0.1
H -2.040 -3.273 -0.650 36.0 31.9 43.9
H -0.935 1.054 1.431 0.1 -0.1 -0.1
H -0.510 2.745 -0.284 -0.2 0.2 -0.1